Geometry (calculated, gas phase, Å, at the energy minimum)

CC(C)(CC#Cc1nnco1)c1ccon1, C11H11N3O2

27
C11H11N3O2
N 2.5251 -1.4788 0.2877
N -1.1744 3.2663 0.7793
H -0.7735 -2.3483 1.6757
C -1.2670 2.8306 -0.4375
C 0.1412 -1.7419 -0.1863
H 1.3707 -3.1473 -1.2978
H -0.3182 -3.6441 -1.0827
C -1.8598 4.8458 -0.4927
O 3.3568 -0.6160 0.9910
H -2.2043 5.7665 -0.9255
H -1.3661 -0.7966 1.0733
H 3.1239 1.0535 2.1633
O -1.6988 3.7808 -1.3083
H 0.8248 -3.7436 0.2643
H -1.8855 -2.2976 0.3032
C 2.5973 0.3189 1.5809
H 0.4532 0.7136 1.6202
H -1.0741 -1.4996 -1.9566
C -1.0427 -1.7937 0.7777
C 1.2903 0.1203 1.3011
C -0.2536 -0.9687 -1.4691
N -1.5694 4.6064 0.7367
C -0.6582 0.4053 -1.2025
C -0.9663 1.5331 -0.9039
H 0.5926 -0.9669 -2.1580
C 1.3037 -1.0410 0.4710
C 0.5323 -3.1570 -0.6045

Rotational constants (GHz): 0.976, 0.291, 0.248

COC(=O)[C@H]1CC[C@@H]1c1ccncc1, C11H13NO2

27
C11H13NO2
H 0.6057 -0.5300 -1.4315
C 3.6483 1.5182 -0.2906
H -0.0599 1.7502 -0.3894
H 1.0311 -2.9886 -1.2196
N -3.3858 2.1803 -0.0819
H 3.4549 1.9782 0.6748
C -3.6897 0.9522 0.3466
H -1.8605 3.4197 -0.6785
C -0.6536 -2.3058 0.1349
C -2.0961 2.4234 -0.3268
H -4.7381 0.7631 0.5391
C 0.8675 -0.8804 -0.4353
H 4.4919 0.8398 -0.1980
H -1.3395 -2.3571 -0.7102
C -1.0838 1.4860 -0.1598
C -2.7520 -0.0531 0.5449
C 2.1045 -0.1973 0.0620
H 0.0041 -0.7920 1.5403
O 2.6833 -0.4902 1.0783
C -1.4083 0.2097 0.2926
H 1.4613 -2.7494 0.4925
C -0.3629 -0.8360 0.5122
H -0.9972 -2.9731 0.9210
H -3.0697 -1.0282 0.8887
C 0.8160 -2.4202 -0.3192
H 3.8408 2.2720 -1.0447
O 2.4879 0.8087 -0.7427

Rotational constants (GHz): 1.149, 0.448, 0.343

NNc1nnc2c(n1)N[C@H]1CCSC[C@H]1C2, C9H14N6S

30
C9H14N6S
H 3.5094 1.6068 0.7503
C 2.7781 1.0683 1.3563
H -0.3218 3.0583 -0.2407
N -3.5871 -3.8847 -1.8075
C 0.8344 -0.5637 1.2302
N -0.8116 -2.2554 0.6639
C 0.2214 2.4009 0.4434
C -0.5705 -0.4770 -0.8852
H -2.8168 -4.4551 -1.4726
C -0.2199 -1.1345 0.3296
H 1.3926 -1.3830 1.6831
H 1.6957 1.9006 -1.0219
H 1.8831 3.7633 0.6925
H 2.3427 -0.2519 -0.2507
N 0.0937 0.6366 -1.2771
H -0.2957 1.1075 -2.0772
H 0.3669 -0.0113 2.0481
H -0.5200 1.9002 1.0685
C -2.0871 -2.0917 -1.2164
C 1.7708 0.3592 0.4552
H 3.3192 0.3400 1.9600
N -1.7777 -2.7705 -0.1152
H -3.0904 -2.2720 -2.9451
S 2.0319 2.2263 2.5249
H 0.5986 3.9761 1.8792
N -3.1102 -2.5734 -1.9868
C 1.1545 3.2332 1.3104
N -1.5152 -0.9602 -1.6672
H -4.2506 -3.8590 -1.0437
C 0.9814 1.3664 -0.3884

Rotational constants (GHz): 1.493, 0.237, 0.221

NNc1nnc2c(n1)N[C@H]1CCSC[C@@H]1C2, C9H14N6S

30
C9H14N6S
C -0.8633 0.7056 -0.2838
C 1.0020 -0.4579 2.6734
C 1.0879 -1.2632 0.2615
H 3.1570 -0.4255 2.8542
C -0.2811 0.0141 -1.3850
H 0.2726 -1.9578 0.4851
H 2.3447 -1.3694 4.1001
C 0.9682 -0.7899 -1.1865
N -4.0442 2.4969 -3.1510
N -1.9415 0.8150 -2.7612
N -0.8293 0.0832 -2.5723
N -1.9519 1.4314 -0.4404
H 2.5034 -2.8221 -0.2000
C 2.4154 -1.9747 0.4793
H 3.2451 -1.2949 0.2684
H 0.8595 0.4403 3.2821
H -0.7206 1.1806 1.6624
H -3.7654 2.8475 -1.1642
S 2.6026 -2.6466 2.1431
C -2.4402 1.4355 -1.6952
C 0.9507 -0.0670 1.2032
H 1.7908 0.6136 0.9987
H -4.5369 1.6949 -3.5231
H 0.1792 -1.1421 2.8886
N -3.5935 2.1494 -1.8657
H -3.2317 2.6123 -3.7486
C 2.3253 -1.1071 3.0439
H 0.9622 -1.6325 -1.8773
H 1.8418 -0.1777 -1.4338
N -0.3087 0.6079 0.9443

Rotational constants (GHz): 1.646, 0.218, 0.197

C=Cc1ncc(S[C@H]2CCN(B(O)O)[C@H]([C@H]([C@H](C)O)[N+](=O)[O-])S2)[nH]1, C12H19BN4O5S2

43
C12H19BN4O5S2
N 1.5466 -0.2687 -1.1844
H 0.9351 -0.0980 -3.6638
O -2.4762 -2.7840 -1.9259
C 0.1415 -0.1505 -1.7007
H 1.9814 1.7005 5.0316
H -2.8558 -3.4566 -2.4884
N -0.6492 -2.2281 -0.4748
H -0.0561 0.9191 -1.6661
S -1.2383 0.1334 0.7569
C 0.1004 -0.6084 -3.1685
H -1.8160 -0.7601 -1.2950
O 0.2212 -2.0027 -3.3422
H 0.4072 6.1238 0.3890
H -1.1378 -0.4140 -4.8922
H -1.6820 -5.1539 -1.3730
H 1.0559 -2.2574 -2.9359
H -1.0453 -2.3809 2.2403
B -1.4212 -3.2100 -1.1526
C 0.3019 5.1930 0.9245
C 1.0831 4.9130 1.9718
C -1.1935 -0.1827 -3.8312
N 0.1687 2.6665 2.5333
H -0.4912 2.5712 1.7795
H 0.3184 -3.6856 0.6082
C 1.4877 2.1801 4.2049
H -0.4599 4.5096 0.5728
S -0.4072 0.1745 3.5503
O 2.2433 -1.1843 -1.6136
C 0.3037 -2.6007 0.5659
N 1.8296 3.4340 3.7783
H 0.6752 -2.4019 2.6671
H 1.3156 -2.2814 0.3067
C 1.0305 3.6940 2.7567
C 0.4606 1.6763 3.4447
O 1.9164 0.5459 -0.3561
C -0.8731 -0.8369 -0.7554
C -0.0532 -2.0397 1.9391
H -1.3589 0.8881 -3.7180
H 0.9865 -0.1697 1.6599
H -2.0360 -0.7272 -3.4101
C -0.0085 -0.5243 1.9235
O -1.0879 -4.5288 -0.9612
H 1.8365 5.6134 2.3041

Rotational constants (GHz): 0.358, 0.134, 0.115

C=Cc1ncc(S[C@H]2CCN(B(O)O)[C@H]([C@H]([C@@H](C)O)[N+](=O)[O-])S2)[nH]1, C12H19BN4O5S2

43
C12H19BN4O5S2
H -3.0983 0.6966 2.8956
H -0.0630 2.1536 -4.1858
C -3.0356 -1.8764 1.0720
N 1.7514 0.2476 0.0011
C -3.1419 -1.4092 3.1626
H -3.2894 -2.5797 4.9357
H -1.1146 1.8215 -0.9745
H -3.1976 0.4903 5.1792
B 2.6855 -0.5778 0.7015
C 1.2223 -0.1229 -1.2857
C -3.0056 -0.5043 1.1491
O -0.1429 1.2096 -4.0345
C -1.1599 0.9412 -0.3272
H -0.7610 2.0401 1.4617
O 2.8325 -0.3727 2.0474
H 2.0951 -1.2494 -4.0178
H 1.6444 1.5539 1.5917
H 1.2181 1.9096 -2.0574
H 1.2359 2.2833 0.0500
H -2.9973 -2.4757 0.1795
H 3.5442 -0.9107 2.3963
C 1.1510 0.6760 -3.8141
S -2.9482 0.7334 -0.0656
H -0.4830 0.2931 1.5971
S -0.5656 -0.5044 -1.2398
C -3.2343 -1.5525 4.6041
H 1.8771 1.2150 -4.4310
O 3.4392 -1.5478 0.0969
N -3.0748 -0.2261 2.5002
C 1.1162 1.3803 0.6591
N 3.0732 1.0680 -2.3481
O 3.7447 0.0419 -2.3904
C -0.3658 1.1609 0.9463
C 1.5732 0.9235 -2.3444
H 3.5521 -1.4151 -0.8472
H 1.6597 -1.0714 -1.5896
H -3.3263 -0.7386 6.5426
N -3.1168 -2.4289 2.3178
C -3.2536 -0.5467 5.4836
C 1.1376 -0.7775 -4.2322
H 0.9511 -0.8349 -5.3018
O 3.5301 2.1962 -2.3639
H 0.3412 -1.3127 -3.7200

Rotational constants (GHz): 0.357, 0.124, 0.106